**Reaction energies (computed, gas phase, 298.15 K, ±0.6 to 1.2 kcal/mol)**

| reaction | type | ΔH (kcal/mol) | ΔG (kcal/mol) |
| --- | --- | --- | --- |
| CSC1(C(C)C)NC1C + chlorine (ClCl) -> CSC1(C(C)C)NC1(C)Cl + hydrogen chloride (Cl) | chlorination of a saturated carbon | -29.7 | -28.9 |
| CSC1(C)CCCCC(Cl)C(Br)C1 -> CSC1(C)CCCC=CC(Br)C1 + hydrogen chloride (Cl) | loss of hydrogen chloride | 14.1 | 2.7 |
| CSC1(CCC2CCCc3nccnc32)Cc2cocc2CN1 + hydrogen peroxide (OO) -> CS(=O)C1(CCC2CCCc3nccnc32)Cc2cocc2CN1 + water (O) | oxidation of the sulfur atom with hydrogen peroxide | -50.5 | -48.4 |
| CSC1(CN)CS1 + chlorine (ClCl) -> CSC1(C(N)Cl)CS1 + hydrogen chloride (Cl) | chlorination of a saturated carbon | -33.7 | -32.7 |
| CSC1(CNc2ccnc3cnccc23)CCCC1(C)C(C)(C)C + hydrogen peroxide (OO) -> CS(=O)C1(CNc2ccnc3cnccc23)CCCC1(C)C(C)(C)C + water (O) | oxidation of the sulfur atom with hydrogen peroxide | -52.4 | -50.0 |
| CSC1(Cl)CC1Cl + chlorine (ClCl) -> CSC1(Cl)CC1(Cl)Cl + hydrogen chloride (Cl) | chlorination of a saturated carbon | -23.2 | -22.4 |